**Bonds broken and formed, computed (isolated molecules, 298.15 K, bond dissociation enthalpies in kJ/mol, machine-learned potential, ±2 kJ/mol)**

C=CCCC(CN)CN + chloromethane, CCl -> CCC(CN)CN + C=CCCl; broken C-C in C=CCCC(CN)CN 308.3, C-Cl in chloromethane, CCl 349.7; formed C-C in CCC(CN)CN 371.3, C-Cl in C=CCCl 290.4; ΔH 658.0 - 661.7 = -3.7 kJ/mol